Heats of reaction, computed (gas phase, 298.15 K, ±0.7 kcal/mol):

reaction	type	reaction enthalpy (kcal/mol)
CC(C)C1CC2CCCC1C2 + chlorine, ClCl = CC(CCl)C1CC2CCCC1C2 + hydrogen chloride, Cl	chlorination of a saturated carbon	-28.7
CC(C)C1CC2CCCC1C2 + methane, C = ethane, CC + CCC1CC2CCCC1C2	exchange of groups with methane	3.5